**Computed electron affinities of radicals (gas phase, 298.15 K, ±2 kJ/mol)**

radical	anion	electron affinity (kJ/mol)
C=C(C)[CH]C(=O)CCO	C=C(C)[CH-]C(=O)CCO	213.8
C=C(C)CC(=O)[CH]CO	C=C(C)CC(=O)[CH-]CO	217.5
C=C(C)CC(=O)CC[O]	C=C(C)CC(=O)CC[O-]	237.8